Enthalpies of homolysis, calculated (isolated molecules, 298.15 K, some bonds left out, ±0.02 eV)

CCc1ccnc(S)n1:

bond: radicals formed | enthalpy of homolysis (eV)
C-C: [CH3] + [CH2]c1ccnc(S)n1 | 3.481
C-C: [CH2]C + Sc1n[c]ccn1 | 4.326
C-S: CCc1ccn[c]n1 + [SH] | 3.773
C-H: [CH2]Cc1ccnc(S)n1 + [H] | 4.425
C-H: C[CH]c1ccnc(S)n1 + [H] | 3.817
C-H: CCc1[c]cnc(S)n1 + [H] | 4.980
C-H: CCc1c[c]nc(S)n1 + [H] | 4.635
S-H: CCc1ccnc([S])n1 + [H] | 3.881

C=CC=CC(C=O)S(C)(=O)=O:

C-C: [CH]=C + [CH]=CC(C=O)S(C)(=O)=O | 5.097
C-C: [CH]=CC=C + CS(=O)(=O)[CH]C=O | 4.306
C-C: C=CC=C[CH]S(C)(=O)=O + [CH]=O | 2.704
C-S: C=CC=C[CH]C=O + C[S](=O)=O | 2.020
C-S: C=CC=CC(C=O)[S](=O)=O + [CH3] | 3.147
C-H: [CH]=CC=CC(C=O)S(C)(=O)=O + [H] | 4.864
C-H: C=[C]C=CC(C=O)S(C)(=O)=O + [H] | 4.386
C-H: C=C[C]=CC(C=O)S(C)(=O)=O + [H] | 4.462
C-H: C=CC=[C]C(C=O)S(C)(=O)=O + [H] | 4.823
C-H: C=CC=C[C](C=O)S(C)(=O)=O + [H] | 3.362
C-H: C=CC=CC([C]=O)S(C)(=O)=O + [H] | 3.985
C-H: [CH2]S(=O)(=O)C(C=O)C=CC=C + [H] | 4.549

NCC(=O)NCCc1ccccc1:

C-N: [NH2] + [CH2]C(=O)NCCc1ccccc1 | 3.657
C-C: [CH2]N + O=[C]NCCc1ccccc1 | 3.596
C-N: NC[C]=O + [NH]CCc1ccccc1 | 4.293
C-N: [NH]C(=O)CN + [CH2]Cc1ccccc1 | 4.313
C-C: [CH2]NC(=O)CN + [CH2]c1ccccc1 | 3.129
C-C: [CH2]CNC(=O)CN + [c]1ccccc1 | 4.543
N-H: [NH]CC(=O)NCCc1ccccc1 + [H] | 4.342
C-H: N[CH]C(=O)NCCc1ccccc1 + [H] | 3.603
N-H: NCC(=O)[N]CCc1ccccc1 + [H] | 4.769
C-H: NCC(=O)N[CH]Cc1ccccc1 + [H] | 4.114
C-H: NCC(=O)NC[CH]c1ccccc1 + [H] | 3.936
C-H: NCC(=O)NCCc1[c]cccc1 + [H] | 4.874
C-H: NCC(=O)NCCc1c[c]ccc1 + [H] | 4.878
C-H: NCC(=O)NCCc1cc[c]cc1 + [H] | 4.896

FC(F)(F)OC(c1ccccc1)C1CCC1:

C-F: [F] + F[C](F)OC(c1ccccc1)C1CCC1 | 5.536
C-O: F[C](F)F + [O]C(c1ccccc1)C1CCC1 | 4.555
C-O: [O]C(F)(F)F + [CH](c1ccccc1)C1CCC1 | 3.816
C-C: FC(F)(F)O[CH]C1CCC1 + [c]1ccccc1 | 4.400
C-C: FC(F)(F)O[CH]c1ccccc1 + [CH]1CCC1 | 3.487
C-H: FC(F)(F)O[C](c1ccccc1)C1CCC1 + [H] | 3.901
C-H: FC(F)(F)OC(c1[c]cccc1)C1CCC1 + [H] | 4.896
C-H: FC(F)(F)OC(c1c[c]ccc1)C1CCC1 + [H] | 4.892
C-H: FC(F)(F)OC(c1cc[c]cc1)C1CCC1 + [H] | 4.899
C-H: FC(F)(F)OC([C]1CCC1)c1ccccc1 + [H] | 4.330
C-H: FC(F)(F)OC(c1ccccc1)C1[CH]CC1 + [H] | 4.349
C-H: FC(F)(F)OC(c1ccccc1)C1C[CH]C1 + [H] | 4.339

C=Cc1cc(-c2ccccc2)n[nH]1:

C-C: [CH]=C + [c]1cc(-c2ccccc2)n[nH]1 | 5.369
C-C: C=Cc1c[c]n[nH]1 + [c]1ccccc1 | 5.390
C-H: [CH]=Cc1cc(-c2ccccc2)n[nH]1 + [H] | 4.811
C-H: C=[C]c1cc(-c2ccccc2)n[nH]1 + [H] | 4.541
C-H: C=Cc1[c]c(-c2ccccc2)n[nH]1 + [H] | 5.206
C-H: C=Cc1cc(-c2[c]cccc2)n[nH]1 + [H] | 4.869
C-H: C=Cc1cc(-c2c[c]ccc2)n[nH]1 + [H] | 4.879
C-H: C=Cc1cc(-c2cc[c]cc2)n[nH]1 + [H] | 4.895
N-H: C=CC1=CC(c2ccccc2)=N[N]1 + [H] | 4.163

CCNC(C(=O)O)c1ccc(C#N)cc1:

C-C: [CH3] + [CH2]NC(C(=O)O)c1ccc(C#N)cc1 | 3.566
C-N: [CH2]C + N#Cc1ccc(C([NH])C(=O)O)cc1 | 3.663
C-N: CC[NH] + N#Cc1ccc([CH]C(=O)O)cc1 | 2.896
C-C: CCN[CH]c1ccc(C#N)cc1 + O=[C]O | 3.005
C-O: CCNC([C]=O)c1ccc(C#N)cc1 + [OH] | 4.716
C-C: CCN[CH]C(=O)O + N#Cc1cc[c]cc1 | 3.508
C-C: CCNC(C(=O)O)c1cc[c]cc1 + [C]#N | 5.798
C-H: [CH2]CNC(C(=O)O)c1ccc(C#N)cc1 + [H] | 4.415
C-H: C[CH]NC(C(=O)O)c1ccc(C#N)cc1 + [H] | 4.030
N-H: CC[N]C(C(=O)O)c1ccc(C#N)cc1 + [H] | 4.155
C-H: CCN[C](C(=O)O)c1ccc(C#N)cc1 + [H] | 3.215
C-H: CCNC(C(=O)O)c1[c]cc(C#N)cc1 + [H] | 4.927
C-H: CCNC(C(=O)O)c1c[c]c(C#N)cc1 + [H] | 4.967